## Calculated reaction energies (gas phase, 298.15 K, machine-learned potential, ±0.03 eV)

| reaction | type | heat of reaction (eV) | Gibbs energy of reaction (eV) |
| --- | --- | --- | --- |
| CC(C)c1[nH]nc(C(F)(F)F)c1[N+](=O)[O-] + water (O) -> CC(C)c1cc(C(F)(F)F)n[nH]1 + nitric acid (O[N+](=O)[O-]) | reverse of the nitration of the aromatic ring with nitric acid | 1.068 | 0.967 |
| CC(C)(Cl)c1cc(C(F)(F)F)n[nH]1 + hydrogen chloride (Cl) -> CC(C)c1cc(C(F)(F)F)n[nH]1 + chlorine (ClCl) | reverse of the chlorination of a saturated carbon | 1.366 | 1.314 |
| ethane (CC) + CCc1cc(C(F)(F)F)n[nH]1 -> CC(C)c1cc(C(F)(F)F)n[nH]1 + methane (C) | reverse of the exchange of groups with methane | -0.176 | -0.124 |
| CC(CCl)c1cc(C(F)(F)F)n[nH]1 + hydrogen chloride (Cl) -> CC(C)c1cc(C(F)(F)F)n[nH]1 + chlorine (ClCl) | reverse of the chlorination of a saturated carbon | 1.255 | 1.208 |
| CC(C)c1[nH]nc(C(N)=O)c1Cl + hydrogen chloride (Cl) -> CC(C)c1cc(C(N)=O)n[nH]1 + chlorine (ClCl) | reverse of the chlorination of the aromatic ring | 1.054 | 1.025 |
| CC(C)c1cc(C(=O)O)n[nH]1 + ammonia (N) -> CC(C)c1cc(C(N)=O)n[nH]1 + water (O) | reverse of the hydrolysis of the C(=O)-N bond | -0.163 | -0.194 |
| CC(C)c1[nH]nc(C(N)=O)c1[N+](=O)[O-] + water (O) -> CC(C)c1cc(C(N)=O)n[nH]1 + nitric acid (O[N+](=O)[O-]) | reverse of the nitration of the aromatic ring with nitric acid | 0.967 | 0.871 |
| propane (CCC) + Cc1cc(C(N)=O)n[nH]1 -> CC(C)c1cc(C(N)=O)n[nH]1 + methane (C) | reverse of the exchange of groups with methane | -0.159 | -0.057 |
| CC(C)c1cc(C(C)C)[nH]n1 -> CC(C)c1cc(C2CC2)[nH]n1 + hydrogen ([H][H]) | reverse of the opening of the three-membered ring with hydrogen | 1.610 | 1.266 |
| CC(C)c1n[nH]c(C2CC2)c1Cl + hydrogen chloride (Cl) -> CC(C)c1cc(C2CC2)[nH]n1 + chlorine (ClCl) | reverse of the chlorination of the aromatic ring | 1.182 | 1.152 |
| CC(CCl)c1cc(C2CC2)[nH]n1 + hydrogen chloride (Cl) -> CC(C)c1cc(C2CC2)[nH]n1 + chlorine (ClCl) | reverse of the chlorination of a saturated carbon | 1.262 | 1.236 |
| CCCc1cc(C(C)C)n[nH]1 -> CC(C)c1cc(C2CC2)[nH]n1 + hydrogen ([H][H]) | reverse of the opening of the three-membered ring with hydrogen | 1.573 | 1.230 |